Computed reaction energies (isolated molecules, 298.15 K, ±0.7 kcal/mol)

reaction: type | ΔH (kcal/mol) | Gibbs energy of reaction (kcal/mol)
CCC1CC(C(=O)O)OC1=O + C ⇌ CCC1CC(C)OC1=O + O=CO: exchange of groups with methane | 3.4 | 1.4
CCC1CC(C(=O)OC)C(=O)O1 + C ⇌ CC + COC(=O)C1CC(C)OC1=O: exchange of groups with methane | 2.9 | 1.9